**Computed tautomeric equilibria (isolated molecules, 298.15 K, from a machine-learned potential, ±1.5 kJ/mol)**

| tautomer A | tautomer B | ΔH (A to B) (kJ/mol) | ΔG (A to B) (kJ/mol) |
| --- | --- | --- | --- |
| CC(=O)NCSSCN | CC(O)=NCSSCN | 51 | 53 |
| CC(=O)NCSSCN | C=C(O)NCSSCN | 111 | 117 |
| CCCSSCC(=O)O | CCCSSC=C(O)O | 78 | 78 |
| CCSSCC(=O)O | CCSSC=C(O)O | 77 | 77 |
| COC(=O)CSSC | COC(O)=CSSC | 84 | 85 |
| COC(=O)CSSCF | COC(O)=CSSCF | 89 | 87 |
| COCSSCC=O | COCSSC=CO | 14 | 18 |
| CSSCC(=O)O | CSSC=C(O)O | 77 | 77 |
| CSSCC=O | CSSC=CO | 18 | 21 |
| CSSCOC(C)=O | C=C(O)OCSSC | 109 | 112 |
| CSSC[N+](=O)[O-] | CSSC=[N+]([O-])O | 51 | 49 |
| N#CCSSCC=O | N#CCSSC=CO | 16 | 18 |